## Calculated isomers (isolated molecules, 298.15 K)

### C11H18N2O2 (±1 kJ/mol)

| isomer | relative enthalpy (kJ/mol) |
| --- | --- |
| C#C[C@@H]1C[C@@H]2[C@@H](NO)NC[C@H](CC)[C@@H]2O1 | 0.0 |
| C#C[C@@H]1C[C@H]2[C@@H](NO)NC[C@H](CC)[C@H]2O1 | 15.2 |
| C#C[C@@H]1C[C@H]2[C@@H](NO)NC[C@@H](CC)[C@@H]2O1 | 19.1 |
| C#C[C@@H]1C[C@@H]2[C@H](NO)NC[C@@H](CC)[C@H]2O1 | 41.5 |

### C7H8F3NO4 (±1 kJ/mol)

| isomer | relative enthalpy (kJ/mol) |
| --- | --- |
| O=C1NC(=O)[C@H](CCO)[C@@H]1OC(F)(F)F | 8.2 |
| O=C1NC(=O)[C@@H](OC(F)(F)F)[C@@H]1CCO | 0.0 |

### C6H10OSi (±1.5 kJ/mol)

| isomer | relative enthalpy (kJ/mol) |
| --- | --- |
| O=C=C([SiH3])CC1CC1 | 110.2 |
| CC[SiH2]c1ccco1 | 0.0 |

### C13H16N2O (±3 kJ/mol)

| isomer | relative enthalpy (kJ/mol) |
| --- | --- |
| CC(C)COC(=N)Cc1ccc(C#N)cc1 | 73.7 |
| CC(=O)C[C@@H](CN)Cc1ccc(C#N)cc1 | 60.7 |
| C#CC[C@@H](N)C(=O)NCc1ccc(C)cc1 | 158.1 |
| C#CCCNC(=O)[C@@H](N)c1ccc(C)cc1 | 162.1 |
| CC(C)(C)[C@@H](C#N)NC(=O)c1ccccc1 | 8.8 |
| CC(C)(C)c1cccc(C(=O)NCC#N)c1 | 24.4 |
| CC(C)(C)CNC(=O)c1cccc(C#N)c1 | 0.0 |
| Nc1ccc([C@@H]2C(=O)N[C@@H]2C2CCC2)cc1 | 128.1 |
| CC#CCNC(=O)[C@@H](N)Cc1ccccc1 | 159.8 |
| CC#C[C@@H](N)C(=O)NCc1ccc(C)cc1 | 162.1 |
| CC(=O)CC[C@@H](CN)c1ccc(C#N)cc1 | 62.7 |
| C#CCCNC(=O)[C@@H](N)Cc1ccccc1 | 158.2 |